# Bond dissociation enthalpies, calculated (gas phase, 298.15 K, machine-learned potential, ±2 kJ/mol)

## CN(C)C=CCN(C)C

bond: radicals formed, bond dissociation enthalpy (kJ/mol)
C-H: CN(C)C=[C]CN(C)C + [H], 461.7
C-H: CN(C)[C]=CCN(C)C + [H], 446.5
C-N: C[N]C + [CH]=CCN(C)C, 400.6
C-C: [CH]=CN(C)C + [CH2]N(C)C, 392.3
C-H: [CH2]N(C)CC=CN(C)C + [H], 387.1
C-H: [CH2]N(C)C=CCN(C)C + [H], 380.0
C-H: CN(C)[CH]C=CN(C)C + [H], 340.2
C-N: C[N]CC=CN(C)C + [CH3], 332.7
C-N: [CH3] + C[N]C=CCN(C)C, 283.7
C-N: [CH2]C=CN(C)C + C[N]C, 266.6

## C=CC1CC1NC(C)=O

C-H: [CH]=CC1CC1NC(C)=O + [H], 464.8
C-C: [CH]=C + CC(=O)NC1[CH]C1, 462.8
C-H: C=CC1[CH]C1NC(C)=O + [H], 456.7
C-H: C=[C]C1CC1NC(C)=O + [H], 448.4
C-N: C=CC1[CH]C1 + CC([NH])=O, 430.7
N-H: C=CC1CC1[N]C(C)=O + [H], 424.0
C-H: C=CC1C[C]1NC(C)=O + [H], 416.4
C-H: [CH2]C(=O)NC1CC1C=C + [H], 411.4
C-H: C=C[C]1CC1NC(C)=O + [H], 400.8
C-N: C=CC1CC1[NH] + C[C]=O, 380.3
C-C: C=CC1CC1N[C]=O + [CH3], 367.7

## CC(C)(C)c1cncs1

C-H: CC(C)(C)c1[c]ncs1 + [H], 476.4
C-H: CC(C)(C)c1cn[c]s1 + [H], 464.0
C-C: C[C](C)C + [c]1cncs1, 444.6
C-H: [CH2]C(C)(C)c1cncs1 + [H], 429.9
C-C: [CH3] + C[C](C)c1cncs1, 310.7

## CP[SiH3]

C-H: [CH2]P[SiH3] + [H], 404.2
Si-H: CP[SiH2] + [H], 370.8
P-H: C[P][SiH3] + [H], 337.5
C-P: [CH3] + [SiH3][PH], 296.6
P-Si: C[PH] + [SiH3], 293.6

## C=CC(CO)OC(C)=O

C-H: [CH]=CC(CO)OC(C)=O + [H], 468.6
C-H: C=[C]C(CO)OC(C)=O + [H], 457.1
O-H: C=CC(C[O])OC(C)=O + [H], 444.5
C-C: [CH]=C + CC(=O)O[CH]CO, 417.5
C-O: C=CC([O])CO + C[C]=O, 415.0
C-H: [CH2]C(=O)OC(C=C)CO + [H], 413.8
C-O: [CH2]C(C=C)OC(C)=O + [OH], 400.1
C-C: C=CC(CO)O[C]=O + [CH3], 392.8
C-H: C=CC([CH]O)OC(C)=O + [H], 383.1
C-H: C=C[C](CO)OC(C)=O + [H], 351.8
C-O: C=C[CH]CO + CC([O])=O, 319.9
C-C: C=C[CH]OC(C)=O + [CH2]O, 299.8

## N=C=NCC1CCC1

C-H: N=C=NCC1[CH]CC1 + [H], 420.5
C-H: N=C=NCC1C[CH]C1 + [H], 418.5
C-H: N=C=NC[C]1CCC1 + [H], 417.8
C-H: N=C=N[CH]C1CCC1 + [H], 378.3
N-H: [N]=C=NCC1CCC1 + [H], 368.6
C-C: [CH2]N=C=N + [CH]1CCC1, 350.8
C-N: [N]=C=N + [CH2]C1CCC1, 309.8

## FC(F)CO[SiH3]

C-F: [F] + F[CH]CO[SiH3], 505.2
O-Si: [O]CC(F)F + [SiH3], 473.4
C-H: F[C](F)CO[SiH3] + [H], 428.5
C-H: FC(F)[CH]O[SiH3] + [H], 405.8
C-O: [CH2]C(F)F + [O][SiH3], 404.3
Si-H: FC(F)CO[SiH2] + [H], 389.7
C-C: F[CH]F + [CH2]O[SiH3], 383.3

## Fc1csc(S)n1

C-F: [F] + Sc1n[c]cs1, 531.0
C-H: Fc1[c]sc(S)n1 + [H], 506.1
C-S: Fc1cs[c]n1 + [SH], 366.6
S-H: Fc1csc([S])n1 + [H], 327.1